Calculated reaction thermochemistry (gas phase, 298.15 K, ±0.6 kcal/mol)

{"reaction": "COCC1CCC=C1O + methane, C -> CC1CCC=C1O + dimethyl ether, COC", "type": "exchange of groups with methane", "delta_h_kcal_per_mol": 8.3}
{"reaction": "COCC1CCC=C1O + hydrogen chloride, Cl -> COCC1CCCC1(O)Cl", "type": "addition of hydrogen chloride to the C=C bond", "delta_h_kcal_per_mol": -15.9}
{"reaction": "NC(C=O)C(=O)NCF + hydrogen cyanide, C#N -> N#CC(O)C(N)C(=O)NCF", "type": "addition of hydrogen cyanide to the carbonyl group", "delta_h_kcal_per_mol": -12.4}
{"reaction": "NC(C=O)C(=O)NCF + methane, C -> formaldehyde, C=O + CC(N)C(=O)NCF", "type": "exchange of groups with methane", "delta_h_kcal_per_mol": 10.8}